Conformers, computed (isolated molecules, atoms numbered as in the SMILES, hydrogens last, ±0.4 kJ/mol)

**C#C[C@H](OC)[C@H](C#CC#CNO)[C@@H]1C[C@@H](CO)C1**

conformer: shape, ΔE (kJ/mol)
1: C2-C3-O4-C5 66°; C2-C3-C6-C7 -57°; C10-N11-O12-H26 114°; C3-C6-C13-C14 172°; C14-C15-C16-O17 -74°, 0.00
2: C2-C3-O4-C5 66°; C2-C3-C6-C7 -58°; C10-N11-O12-H26 115°; C3-C6-C13-C14 171°; C14-C15-C16-O17 172°, 0.14
3: C2-C3-O4-C5 65°; C2-C3-C6-C7 -59°; C10-N11-O12-H26 115°; C3-C6-C13-C14 -76°; C14-C15-C16-O17 172°, 2.50
4: C2-C3-O4-C5 65°; C2-C3-C6-C7 -59°; C10-N11-O12-H26 115°; C3-C6-C13-C14 -76°; C14-C15-C16-O17 171°, 2.57
5: C2-C3-O4-C5 68°; C2-C3-C6-C7 -169°; C10-N11-O12-H26 115°; C3-C6-C13-C14 -177°; C14-C15-C16-O17 -71°, 2.61

**C#C[C@H](OC)[C@@H](C#CC#CNO)[C@@H]1C[C@H](CO)C1**

1: C2-C3-O4-C5 68°; C2-C3-C6-C7 -179°; C10-N11-O12-H26 -114°; C3-C6-C13-C14 -68°; C14-C15-C16-O17 -62°, 0.00
2: C2-C3-O4-C5 64°; C2-C3-C6-C7 -68°; C10-N11-O12-H26 -115°; C3-C6-C13-C14 174°; C14-C15-C16-O17 -173°, 1.03
3: C2-C3-O4-C5 65°; C2-C3-C6-C7 -66°; C10-N11-O12-H26 -115°; C3-C6-C13-C14 175°; C14-C15-C16-O17 69°, 1.23
4: C2-C3-O4-C5 65°; C2-C3-C6-C7 -67°; C10-N11-O12-H26 -114°; C3-C6-C13-C14 175°; C14-C15-C16-O17 -172°, 1.27
5: C2-C3-O4-C5 65°; C2-C3-C6-C7 61°; C10-N11-O12-H26 115°; C3-C6-C13-C14 170°; C14-C15-C16-O17 70°, 4.31

**C#C[C@H](OC)[C@@H](C#CC#CNO)[C@@H]1C[C@@H](CO)C1**

1: C2-C3-O4-C5 65°; C2-C3-C6-C7 -65°; C10-N11-O12-H26 114°; C3-C6-C13-C14 -79°; C14-C15-C16-O17 167°, 0.00
2: C2-C3-O4-C5 69°; C2-C3-C6-C7 -178°; C10-N11-O12-H26 114°; C3-C6-C13-C14 -66°; C14-C15-C16-O17 -68°, 0.62
3: C2-C3-O4-C5 69°; C2-C3-C6-C7 -177°; C10-N11-O12-H26 -114°; C3-C6-C13-C14 -65°; C14-C15-C16-O17 -73°, 0.83
4: C2-C3-O4-C5 66°; C2-C3-C6-C7 -67°; C10-N11-O12-H26 -115°; C3-C6-C13-C14 176°; C14-C15-C16-O17 -68°, 1.06
5: C2-C3-O4-C5 65°; C2-C3-C6-C7 -68°; C10-N11-O12-H26 114°; C3-C6-C13-C14 175°; C14-C15-C16-O17 -72°, 2.32

**CN(C)[C@H]1CCC[C@H]1C(=O)N=[N+]=[N-]**

1: C1-N2-C4-C5 175°; C7-C8-C9-O10 34°; C8-C9-N11-N12 -176°, 0.00
2: C1-N2-C4-C5 50°; C7-C8-C9-O10 -133°; C8-C9-N11-N12 175°, 2.25
3: C1-N2-C4-C5 176°; C7-C8-C9-O10 -135°; C8-C9-N11-N12 177°, 3.33
4: C1-N2-C4-C5 -59°; C7-C8-C9-O10 43°; C8-C9-N11-N12 -179°, 12.50